## Reaction energies, calculated (isolated molecules, 298.15 K, machine-learned potential, ±4 kJ/mol)

| reaction | type | heat of reaction (kJ/mol) |
| --- | --- | --- |
| CC(=O)Oc1cccc(C(=O)NCCO)c1 + water, O -> CC(=O)Oc1cccc(C(=O)O)c1 + ethanolamine, NCCO | hydrolysis of the C(=O)-N bond | 24.3 |
| CC(=O)Oc1cccc(C(=O)NCCO)c1 + methane, C -> CCNC(=O)c1cccc(OC(C)=O)c1 + methanol, CO | exchange of groups with methane | 30.0 |